Computed reaction enthalpies from bond strengths (gas phase, 298.15 K, bond dissociation enthalpies in kJ/mol, machine-learned potential, ±2 kJ/mol):

CSc1coc(SC)n1 + chloromethane (CCl) -> methane (C) + CSc1nc(SC)c(Cl)o1: ΔH -4.3 kJ/mol
  broken: H-C in CSc1coc(SC)n1 503.4, C-Cl in chloromethane (CCl) 349.7
  formed: H-C in methane (C) 438.0, C-Cl in CSc1nc(SC)c(Cl)o1 419.4

CSc1cocn1 + hydrogen fluoride (F) -> CSc1coc(F)n1 + hydrogen ([H][H]): ΔH 83.0 kJ/mol
  broken: C-H in CSc1cocn1 495.1, F-H in hydrogen fluoride (F) 570.3
  formed: C-F in CSc1coc(F)n1 547.0, H-H in hydrogen ([H][H]) 435.4

CSc1nc(O)co1 + methane (C) -> dimethyl sulfide (CSC) + Oc1cocn1: ΔH 28.2 kJ/mol
  broken: S-C in CSc1nc(O)co1 393.4, C-H in methane (C) 438.0
  formed: S-C in dimethyl sulfide (CSC) 304.5, C-H in Oc1cocn1 498.7

CSc1nc(S)co1 + hydrogen chloride (Cl) -> chloromethane (CCl) + Sc1coc(S)n1: ΔH 34.1 kJ/mol
  broken: C-S in CSc1nc(S)co1 282.9, Cl-H in hydrogen chloride (Cl) 431.1
  formed: C-Cl in chloromethane (CCl) 349.7, S-H in Sc1coc(S)n1 330.2